Conformers of CCOc1cc(Oc2cnnc(NC(C)=O)n2)c2ccccc2c1 (calculated, gas phase, atoms numbered as in the SMILES, hydrogens last, ±0.1 kcal/mol)

conformer: shape | ΔE (kcal/mol)
1: C1-C2-O3-C4 180°; C2-O3-C4-C5 179°; C5-C6-O7-C8 -105°; C6-O7-C8-C9 -180°; N11-C12-N13-C14 172° | 0.00
2: C1-C2-O3-C4 -78°; C2-O3-C4-C5 175°; C5-C6-O7-C8 -102°; C6-O7-C8-C9 -179°; N11-C12-N13-C14 173° | 1.17
3: C1-C2-O3-C4 -180°; C2-O3-C4-C5 179°; C5-C6-O7-C8 -102°; C6-O7-C8-C9 -176°; N11-C12-N13-C14 1° | 1.48
4: C1-C2-O3-C4 179°; C2-O3-C4-C5 1°; C5-C6-O7-C8 -104°; C6-O7-C8-C9 180°; N11-C12-N13-C14 173° | 1.70
5: C1-C2-O3-C4 77°; C2-O3-C4-C5 5°; C5-C6-O7-C8 104°; C6-O7-C8-C9 179°; N11-C12-N13-C14 -171° | 2.73